## Computed proton affinities (gas phase, 298.15 K, machine-learned potential, ±0.4 kcal/mol)

### NC1CC1Cl

| ion formed | atom | proton affinity (kcal/mol) |
| --- | --- | --- |
| [NH3+]C1CC1Cl | N | 212.3 |

### NCC1CC1C(N)=O

| ion formed | atom | proton affinity (kcal/mol) |
| --- | --- | --- |
| NC(=O)C1CC1C[NH3+] | N | 234.6 |

### NCC1CC1c1ccc(N)cc1

| ion formed | atom | proton affinity (kcal/mol) |
| --- | --- | --- |
| Nc1ccc(C2CC2C[NH3+])cc1 | N | 231.1 |
| NCC1CC1c1ccc([NH3+])cc1 | N | 214.5 |

### Nc1ccc(C2CC2)cc1

| ion formed | atom | proton affinity (kcal/mol) |
| --- | --- | --- |
| [NH3+]c1ccc(C2CC2)cc1 | N | 213.9 |

### O=C(O)C1CC1

| ion formed | atom | proton affinity (kcal/mol) |
| --- | --- | --- |
| OC(=[OH+])C1CC1 | O | 195.6 |

### O=C(O)C1CC1F

| ion formed | atom | proton affinity (kcal/mol) |
| --- | --- | --- |
| OC(=[OH+])C1CC1F | O | 193.4 |

### O=C(O)CC1CC1

| ion formed | atom | proton affinity (kcal/mol) |
| --- | --- | --- |
| OC(=[OH+])CC1CC1 | O | 197.2 |

### O=C(O)CC1CC1C(=O)O

| ion formed | atom | proton affinity (kcal/mol) |
| --- | --- | --- |
| O=C(O)CC1CC1C(O)=[OH+] | O | 209.5 |
| O=C(O)C1CC1CC(O)=[OH+] | O | 208.9 |